Vibrations, computed (gas phase, harmonic)

O=C(O)CC(=O)/C=C(/O)c1ccc(F)cc1, C11H9FO4

Frequencies (harmonic, cm-1): 12, 31, 39, 63, 80, 128, 168, 173, 215, 281, 297, 354, 406, 408, 420, 463, 474, 480, 506, 566, 627, 636, 649, 677, 711, 745, 791, 833, 845, 856, 861, 875, 891, 961, 967, 976, 984, 1034, 1077, 1116, 1163, 1180, 1216, 1245, 1274, 1282, 1296, 1323, 1327, 1366, 1427, 1439, 1448, 1482, 1553, 1633, 1655, 1661, 1725, 1834, 3050, 3111, 3184, 3191, 3212, 3222, 3225, 3413, 3804
Zero-point energy: 482.2 kJ/mol
Entropy at 298.15 K (vibrations below 60 cm^-1 counted as 60): 507.2 J/(mol K)
Rotational constants (GHz): 0.982, 0.251, 0.209

O=C(O)CC(=O)/C=C(\O)c1ccc(F)cc1, C11H9FO4

Frequencies (harmonic, cm-1): 23, 29, 61, 85, 89, 127, 171, 199, 249, 318, 332, 361, 404, 418, 422, 478, 509, 526, 569, 627, 638, 644, 694, 747, 755, 792, 806, 831, 833, 867, 873, 902, 936, 964, 969, 988, 989, 1032, 1100, 1121, 1158, 1182, 1207, 1263, 1279, 1293, 1322, 1329, 1344, 1392, 1437, 1449, 1455, 1487, 1552, 1624, 1633, 1657, 1670, 1840, 3045, 3150, 3193, 3206, 3215, 3224, 3228, 3249, 3520
Zero-point energy: 485.0 kJ/mol
Entropy at 298.15 K (vibrations below 60 cm^-1 counted as 60): 495.8 J/(mol K)
Rotational constants (GHz): 1.772, 0.183, 0.168

O=C(O)C/C(O)=C\C(=O)CB(O)O, C6H9BO6

Frequencies (harmonic, cm-1): 21, 37, 55, 69, 90, 148, 163, 188, 257, 292, 351, 363, 420, 435, 466, 493, 508, 540, 571, 594, 624, 655, 692, 752, 784, 813, 830, 874, 885, 931, 962, 979, 1036, 1093, 1122, 1151, 1188, 1214, 1234, 1264, 1315, 1365, 1380, 1384, 1441, 1449, 1462, 1478, 1634, 1715, 1829, 3028, 3081, 3119, 3150, 3172, 3671, 3770, 3801, 3850
Zero-point energy: 432.1 kJ/mol
Entropy at 298.15 K (vibrations below 60 cm^-1 counted as 60): 484.8 J/(mol K)
Rotational constants (GHz): 1.250, 0.462, 0.378

O=C(O)C/C(O)=C/C(=O)CBr, C6H7BrO4

Frequencies (harmonic, cm-1): 20, 33, 41, 74, 95, 160, 209, 236, 321, 387, 394, 501, 525, 549, 591, 662, 673, 748, 762, 796, 892, 903, 919, 944, 972, 980, 1118, 1162, 1192, 1213, 1238, 1272, 1321, 1404, 1423, 1458, 1463, 1478, 1656, 1702, 1829, 3078, 3103, 3132, 3190, 3231, 3266, 3769
Zero-point energy: 341.4 kJ/mol
Entropy at 298.15 K (vibrations below 60 cm^-1 counted as 60): 459.3 J/(mol K)
Rotational constants (GHz): 1.718, 0.287, 0.265